Computed bond lengths and angles (isolated molecules, atoms numbered as in the SMILES, hydrogens last)

**C#C/C=C\CCl**

{"bond": "C1#C2", "length_angstrom": 1.208}
{"bond": "C2-C3", "length_angstrom": 1.426}
{"bond": "C3=C4", "length_angstrom": 1.340}
{"bond": "C4-C5", "length_angstrom": 1.485}
{"bond": "C5-Cl6", "length_angstrom": 1.794}

{"angle": "C1-C2-C3", "value_degrees": 178.9}
{"angle": "C2-C3-C4", "value_degrees": 124.0}
{"angle": "C3-C4-C5", "value_degrees": 124.0}
{"angle": "C4-C5-Cl6", "value_degrees": 110.1}

**C#C/C=C\F**

{"bond": "C1#C2", "length_angstrom": 1.206}
{"bond": "C2-C3", "length_angstrom": 1.421}
{"bond": "C3=C4", "length_angstrom": 1.332}
{"bond": "C4-F5", "length_angstrom": 1.332}

{"angle": "C1-C2-C3", "value_degrees": 178.8}
{"angle": "C2-C3-C4", "value_degrees": 124.0}
{"angle": "C3-C4-F5", "value_degrees": 122.1}

**C#C/C=C/OOC**

{"bond": "C1#C2", "length_angstrom": 1.208}
{"bond": "C2-C3", "length_angstrom": 1.423}
{"bond": "C3=C4", "length_angstrom": 1.338}
{"bond": "C4-O5", "length_angstrom": 1.357}
{"bond": "O5-O6", "length_angstrom": 1.444}
{"bond": "O6-C7", "length_angstrom": 1.419}

{"angle": "C1-C2-C3", "value_degrees": 178.5}
{"angle": "C2-C3-C4", "value_degrees": 120.4}
{"angle": "C3-C4-O5", "value_degrees": 127.6}
{"angle": "C4-O5-O6", "value_degrees": 109.9}
{"angle": "O5-O6-C7", "value_degrees": 105.3}

**C#C/C=C\OS(=O)(=O)O**

{"bond": "C1#C2", "length_angstrom": 1.207}
{"bond": "C2-C3", "length_angstrom": 1.420}
{"bond": "C3=C4", "length_angstrom": 1.333}
{"bond": "C4-O5", "length_angstrom": 1.386}
{"bond": "O5-S6", "length_angstrom": 1.584}
{"bond": "S6=O7", "length_angstrom": 1.409}
{"bond": "S6=O8", "length_angstrom": 1.410}
{"bond": "S6-O9", "length_angstrom": 1.572}

{"angle": "C1-C2-C3", "value_degrees": 178.7}
{"angle": "C2-C3-C4", "value_degrees": 124.1}
{"angle": "C3-C4-O5", "value_degrees": 119.6}
{"angle": "C4-O5-S6", "value_degrees": 117.9}
{"angle": "O5-S6-O7", "value_degrees": 104.7}
{"angle": "O5-S6-O8", "value_degrees": 109.5}
{"angle": "O5-S6-O9", "value_degrees": 101.7}
{"angle": "O7-S6-O8", "value_degrees": 123.7}
{"angle": "O7-S6-O9", "value_degrees": 109.5}
{"angle": "O8-S6-O9", "value_degrees": 105.6}

**C#C/C=C/S**

{"bond": "C1#C2", "length_angstrom": 1.208}
{"bond": "C2-C3", "length_angstrom": 1.422}
{"bond": "C3=C4", "length_angstrom": 1.342}
{"bond": "C4-S5", "length_angstrom": 1.742}

{"angle": "C1-C2-C3", "value_degrees": 178.6}
{"angle": "C2-C3-C4", "value_degrees": 122.2}
{"angle": "C3-C4-S5", "value_degrees": 126.9}

**C#C/C=C\S**

{"bond": "C1#C2", "length_angstrom": 1.209}
{"bond": "C2-C3", "length_angstrom": 1.420}
{"bond": "C3=C4", "length_angstrom": 1.345}
{"bond": "C4-S5", "length_angstrom": 1.737}

{"angle": "C1-C2-C3", "value_degrees": 178.8}
{"angle": "C2-C3-C4", "value_degrees": 123.2}
{"angle": "C3-C4-S5", "value_degrees": 127.1}